# Conformers, computed (isolated molecules, atoms numbered as in the SMILES, hydrogens last, ±0.1 kcal/mol)

## C=C[C@@H](S/C=C/N)c1ccc([N+](=O)[O-])cc1

conformer  shape                                                                                       relative energy (kcal/mol)
1          C1-C2-C3-S4 109°; C2-C3-S4-C5 -61°; C3-S4-C5-C6 -107°; C5-C6-N7-H23 154°; C2-C3-C8-C9 -59°  0.00
2          C1-C2-C3-S4 110°; C2-C3-S4-C5 173°; C3-S4-C5-C6 105°; C5-C6-N7-H23 -17°; C2-C3-C8-C9 -61°   0.19
3          C1-C2-C3-S4 120°; C2-C3-S4-C5 64°; C3-S4-C5-C6 94°; C5-C6-N7-H23 -157°; C2-C3-C8-C9 153°    0.38
4          C1-C2-C3-S4 117°; C2-C3-S4-C5 63°; C3-S4-C5-C6 96°; C5-C6-N7-H23 -157°; C2-C3-C8-C9 -36°    0.41
5          C1-C2-C3-S4 121°; C2-C3-S4-C5 72°; C3-S4-C5-C6 -103°; C5-C6-N7-H23 155°; C2-C3-C8-C9 -26°   0.41

## C=C[C@@H](S/C=C\N)c1ccc([N+](=O)[O-])cc1

conformer  shape                                                                                       relative energy (kcal/mol)
1          C1-C2-C3-S4 120°; C2-C3-S4-C5 65°; C3-S4-C5-C6 98°; C5-C6-N7-H23 -158°; C2-C3-C8-C9 -31°    0.00
2          C1-C2-C3-S4 110°; C2-C3-S4-C5 176°; C3-S4-C5-C6 76°; C5-C6-N7-H23 156°; C2-C3-C8-C9 123°    0.10
3          C1-C2-C3-S4 -125°; C2-C3-S4-C5 -171°; C3-S4-C5-C6 79°; C5-C6-N7-H23 156°; C2-C3-C8-C9 -70°  0.20
4          C1-C2-C3-S4 111°; C2-C3-S4-C5 -64°; C3-S4-C5-C6 -115°; C5-C6-N7-H23 15°; C2-C3-C8-C9 121°   0.42
5          C1-C2-C3-S4 -8°; C2-C3-S4-C5 -75°; C3-S4-C5-C6 -84°; C5-C6-N7-H23 -20°; C2-C3-C8-C9 133°    0.80

## C1CC[C@@H]2CCCC[C@@]23OCC[C@H]3CC1

conformer  shape                                                       relative energy (kcal/mol)
1          C3 on C4 equatorial; O10 on C9 equatorial; C13 on C9 axial  0.00
2          differs in other angles                                     1.47
3          differs in other angles                                     3.26
4          differs in other angles                                     3.66
5          differs in other angles                                     8.01

## C1CC[C@@H]2CCCC[C@]23OCC[C@@H]3CC1

conformer  shape                                                       relative energy (kcal/mol)
1          C3 on C4 equatorial; O10 on C9 axial; C13 on C9 equatorial  0.00
2          C3 on C4 equatorial; O10 on C9 axial; C13 on C9 equatorial  2.43
3          C3 on C4 equatorial; O10 on C9 axial; C13 on C9 equatorial  4.62
4          differs in other angles                                     5.64

## C1CC[C@@H]2CCCC[C@]23OCC[C@H]3CC1

conformer  shape                                                       relative energy (kcal/mol)
1          C3 on C4 equatorial; O10 on C9 axial; C13 on C9 equatorial  0.00
2          differs in other angles                                     1.08
3          differs in other angles                                     4.55
4          differs in other angles                                     5.47

## C=C/C=C(\C(C)=O)C(=O)C(C)C

conformer  shape                                                                      relative energy (kcal/mol)
1          C1-C2-C3-C4 -179°; C3-C4-C5-C6 134°; C3-C4-C8-O9 167°; C4-C8-C10-C11 -74°  0.00
2          C1-C2-C3-C4 -179°; C3-C4-C5-C6 127°; C3-C4-C8-O9 174°; C4-C8-C10-C11 83°   0.19
3          C1-C2-C3-C4 179°; C3-C4-C5-C6 -102°; C3-C4-C8-O9 17°; C4-C8-C10-C11 -163°  1.28
4          C1-C2-C3-C4 -180°; C3-C4-C5-C6 54°; C3-C4-C8-O9 6°; C4-C8-C10-C11 -172°    1.62